Enthalpies of homolysis of CSc1ccc(F)nc1 (calculated, isolated molecules, 298.15 K, ±2 kJ/mol)

bond	radicals formed	enthalpy of homolysis (kJ/mol)
C-F	CSc1cc[c]nc1 + [F]	526.7
C-H	CSc1c[c]c(F)nc1 + [H]	479.6
C-H	CSc1[c]cc(F)nc1 + [H]	470.6
C-H	CSc1[c]nc(F)cc1 + [H]	450.0
C-H	[CH2]Sc1ccc(F)nc1 + [H]	393.0
C-S	C[S] + Fc1cc[c]cn1	363.6
C-S	[CH3] + Fc1ccc([S])cn1	279.3